Calculated geometry (gas phase, Å, at the energy minimum)

**CC(=O)N[C@H](Cl)CC(=O)O, C5H8ClNO3**

Rotational constants (GHz): 1.817, 0.693, 0.585

18
CC(=O)N[C@H](Cl)CC(=O)O
O -2.5945 1.0831 -0.0986
C -2.5107 -0.8985 -1.4436
H 4.0384 -0.7896 0.5466
C 2.2278 -0.3511 0.5694
N -0.6264 -0.0378 -0.1820
C -1.9473 0.1469 -0.5191
H -0.6163 1.5658 1.0674
H -0.0733 -0.7303 -0.6632
O 3.4629 -0.2171 1.0708
H 0.7978 -0.1954 2.1065
H -3.5783 -0.9841 -1.2710
Cl 0.7914 2.1881 -0.6971
H 1.7238 1.2829 1.8386
H -2.3508 -0.5719 -2.4708
C 0.0876 0.9864 0.4807
C 1.2196 0.4600 1.3409
O 1.9783 -1.0720 -0.3649
H -2.0300 -1.8654 -1.3107

**CC(=O)N[C@H](Cl)C[C@H]1CO1, C6H10ClNO2**

Rotational constants (GHz): 1.533, 0.776, 0.589

20
CC(=O)N[C@H](Cl)C[C@H]1CO1
C -0.7124 0.0306 -1.5645
O -0.5774 -2.5750 1.6771
O 0.6769 1.8624 -0.6058
H 1.2473 0.7233 -2.2931
N -0.0337 -0.6216 0.6727
C -0.3107 -1.0975 -0.6297
H 0.4045 0.2810 0.7602
C 0.3430 -0.8406 3.0556
H -0.1205 -1.3656 3.8837
H -0.9762 -0.3939 -2.5326
H -0.9516 2.8093 -1.5898
H -1.5988 0.5076 -1.1426
H 0.1176 0.2225 3.1116
C -0.1372 -1.4473 1.7638
C 0.3669 1.0557 -1.7582
H 0.7139 3.1704 -2.2773
C 0.0698 2.4850 -1.7433
H -1.0703 -1.8682 -0.5625
H 1.4234 -0.9663 3.1218
Cl 1.1254 -1.9718 -1.3472

**CC(=O)N[C@H](Cl)CCc1ccccc1, C11H14ClNO**

Rotational constants (GHz): 0.791, 0.474, 0.373

28
CC(=O)N[C@H](Cl)CCc1ccccc1
H -3.2751 0.0783 -2.2962
H -1.9992 2.1700 -1.9279
C -1.5564 -1.1858 -2.0377
H 2.5149 -0.7758 -1.8911
H 2.0766 -0.2244 2.3322
C -1.4987 1.2129 -1.8835
C 1.6768 0.1207 1.3848
C 2.2690 -0.6611 0.2222
C -0.1325 1.1597 -1.6183
H -2.2607 -0.1038 1.6459
H 1.8899 -1.6819 0.3131
H 0.4201 2.0732 -1.4411
C 1.9948 -0.1247 -1.1863
H 3.3481 -0.6981 0.3708
C -0.1935 -1.2343 -1.7719
H -2.1044 -2.1022 -2.2063
N 0.2646 0.0437 1.4753
C -2.2151 0.0398 -2.0900
Cl 2.2340 1.8601 1.2905
H -0.2778 0.2068 0.6441
H -2.1391 1.2514 2.7782
H -2.3114 -0.3860 3.4050
C -0.3695 0.0932 2.6921
O 0.2347 0.0470 3.7440
C -1.8694 0.2091 2.6119
C 0.5351 -0.0633 -1.5506
H 0.3104 -2.1917 -1.7281
H 2.4340 0.8672 -1.2811

**CC(=O)NC[C@H](Cl)C(=O)O, C5H8ClNO3**

Rotational constants (GHz): 1.702, 0.699, 0.583

18
CC(=O)NC[C@H](Cl)C(=O)O
H 1.6331 -0.3093 -1.4852
H 1.1859 -0.7045 0.7762
C -0.7510 -1.8775 1.9864
N 0.4609 -0.9113 0.1133
H -1.2818 -2.8228 2.0482
Cl 0.0669 1.6024 -2.9913
O 1.6922 1.7993 0.1255
H 0.2415 -1.9839 2.4184
H 0.4359 3.7031 0.3019
H -1.3102 -1.1405 2.5603
O -0.0823 3.1138 -0.2609
C 0.6316 1.9919 -0.4104
C -0.7177 -1.4404 0.5444
H 0.0738 -1.0430 -1.9151
C -0.0596 0.9964 -1.3180
H -1.1184 0.9440 -1.0772
O -1.6822 -1.5407 -0.1941
C 0.5811 -0.3770 -1.2223